Computed deprotonation enthalpies (isolated molecules, 298.15 K, ±0.5 kcal/mol):

CS(=O)CCC=O

ion formed	atom	deprotonation enthalpy (kcal/mol)
CS(=O)C[CH-]C=O	C	347.7
CS(=O)[CH-]CC=O	C	366.5
[CH2-]S(=O)CCC=O	C	368.9

CS(=O)CCCC(=O)O

ion formed	atom	deprotonation enthalpy (kcal/mol)
CS(=O)CCCC(=O)[O-]	O	336.9
CS(=O)CC[CH-]C(=O)O	C	357.6
[CH2-]S(=O)CCCC(=O)O	C	358.1
CS(=O)[CH-]CCC(=O)O	C	359.0